## Conformers (calculated, gas phase, atoms numbered as in the SMILES, hydrogens last, machine-learned potential, ±0.4 kJ/mol)

### Cc1ccc([C@@H]2CC[C@@H]([C@H]3CO3)C2=O)cc1

| conformer | shape | relative energy (kJ/mol) |
| --- | --- | --- |
| 1 | C4-C5-C6-C7 -178°; C8-C9-C10-C11 -29° | 0.00 |
| 2 | C4-C5-C6-C7 66°; C8-C9-C10-C11 -151° | 2.14 |
| 3 | C4-C5-C6-C7 1°; C8-C9-C10-C11 -152° | 2.57 |
| 4 | C4-C5-C6-C7 -179°; C8-C9-C10-C11 -41° | 2.91 |
| 5 | C4-C5-C6-C7 3°; C8-C9-C10-C11 -151° | 6.61 |

### Cc1ccc([C@@H]2CC[C@H]([C@@H]3CO3)C2=O)cc1

| conformer | shape | relative energy (kJ/mol) |
| --- | --- | --- |
| 1 | C4-C5-C6-C7 63°; C8-C9-C10-C11 39° | 0.00 |
| 2 | C4-C5-C6-C7 7°; C8-C9-C10-C11 149° | 2.43 |
| 3 | C4-C5-C6-C7 -173°; C8-C9-C10-C11 149° | 2.44 |
| 4 | C4-C5-C6-C7 -177°; C8-C9-C10-C11 43° | 2.59 |
| 5 | C4-C5-C6-C7 2°; C8-C9-C10-C11 154° | 4.87 |